Isomers (calculated, gas phase, 298.15 K)

C13H12F3NO (±3 kJ/mol)

{"isomer": "C=C(C)[C@](O)(C#N)Cc1ccc(C(F)(F)F)cc1", "relative_enthalpy_kj_per_mol": 31}
{"isomer": "COc1ccc2ccc(CN)cc2c1C(F)(F)F", "relative_enthalpy_kj_per_mol": 0}
{"isomer": "C=CCC[C@](O)(C#N)c1ccc(C(F)(F)F)cc1", "relative_enthalpy_kj_per_mol": 44}
{"isomer": "CC(=O)NC=C=CCc1ccc(C(F)(F)F)cc1", "relative_enthalpy_kj_per_mol": 63}
{"isomer": "C=C(C)[C@H]1NC(=O)[C@H]1c1ccc(C(F)(F)F)cc1", "relative_enthalpy_kj_per_mol": 14}
{"isomer": "CC#CCOC(=N)Cc1ccc(C(F)(F)F)cc1", "relative_enthalpy_kj_per_mol": 135}

C19H22N2O2 (±1.4 kJ/mol)

{"isomer": "CCO[C@H]1CCc2cc(/C=C/c3cnnc(CCO)c3)ccc21", "relative_enthalpy_kj_per_mol": 0}
{"isomer": "CCO[C@H]1CCc2cc(/C=C\\c3cnnc(CCO)c3)ccc21", "relative_enthalpy_kj_per_mol": 4}